Electron affinities of radicals (calculated, gas phase, 298.15 K, from a machine-learned potential, ±0.6 kcal/mol)

radical: anion | electron affinity (kcal/mol)
[CH2]C(=O)Nc1cc(S)on1: [CH2-]C(=O)Nc1cc(S)on1 | 51.3
[CH2]C(=O)Nc1cc(O)no1: [CH2-]C(=O)Nc1cc(O)no1 | 53.3
[CH2]C(=O)Nc1cc(OC(C)=O)no1: [CH2-]C(=O)Nc1cc(OC(C)=O)no1 | 56.8
[CH2]C(=O)Oc1cc(NC(C)=O)on1: [CH2-]C(=O)Oc1cc(NC(C)=O)on1 | 58.8
[CH2]C(=O)Nc1cc(S(C)(=O)=O)no1: [CH2-]C(=O)Nc1cc(S(C)(=O)=O)no1 | 60.1
[CH2]S(=O)(=O)c1cc(NC(C)=O)on1: [CH2-]S(=O)(=O)c1cc(NC(C)=O)on1 | 62.8
CC(=O)Nc1cc([O])no1: CC(=O)Nc1cc([O-])no1 | 66.1
CC(=O)Nc1cc([S])on1: CC(=O)Nc1cc([S-])on1 | 69.2
CC(=O)[N]c1cc(O)no1: CC(=O)[N-]c1cc(O)no1 | 73.0
CC(=O)[N]c1cc(OC(C)=O)no1: CC(=O)[N-]c1cc(OC(C)=O)no1 | 77.0
CC(=O)[N]c1cc(S(C)(=O)=O)no1: CC(=O)[N-]c1cc(S(C)(=O)=O)no1 | 83.6